**Conformers, calculated (gas phase, atoms numbered as in the SMILES, hydrogens last, machine-learned potential, ±0.1 kcal/mol)**

O=C1N[C@H](CO)[C@H]1S:

conformer: shape | energy above the lowest (kcal/mol)
1: N3-C4-C5-O6 -53°; C4-C5-O6-H13 55°; C4-C7-S8-H15 152° | 0.00
2: N3-C4-C5-O6 68°; C4-C5-O6-H13 -178°; C4-C7-S8-H15 145° | 0.54
3: N3-C4-C5-O6 68°; C4-C5-O6-H13 -177°; C4-C7-S8-H15 61° | 0.71
4: N3-C4-C5-O6 -171°; C4-C5-O6-H13 -178°; C4-C7-S8-H15 -74° | 1.83

O=C1N[C@H](CO)[C@@H]1S:

1: N3-C4-C5-O6 -40°; C4-C5-O6-H13 -70°; C4-C7-S8-H15 -126° | 0.00
2: N3-C4-C5-O6 -43°; C4-C5-O6-H13 49°; C4-C7-S8-H15 -49° | 0.09
3: N3-C4-C5-O6 67°; C4-C5-O6-H13 -175°; C4-C7-S8-H15 -122° | 0.75
4: N3-C4-C5-O6 -41°; C4-C5-O6-H13 -177°; C4-C7-S8-H15 -59° | 1.37